**Computed deprotonation enthalpy by substituent (gas phase, 298.15 K, from a machine-learned potential, ±2 kJ/mol)**

substituent: molecule | product | deprotonation enthalpy (kJ/mol)
methylsulfonyl: CCOC(=O)C(O)S(C)(=O)=O | CCOC(=O)C([O-])S(C)(=O)=O | 1434
fluoro: CCOC(=O)C(O)F | CCOC(=O)C([O-])F | 1452
methyl: CCOC(=O)C(C)O | CCOC(=O)C(C)[O-] | 1541
H: CCOC(=O)CO | CCOC(=O)C[O-] | 1546
ethyl: CCOC(=O)C(O)CC | CCOC(=O)C([O-])CC | 1547